Computed reaction energies (isolated molecules, 298.15 K, ±0.7 kcal/mol):

reaction                                                                                             ΔH (kcal/mol)
C[Si](C)(CO)n1cnnn1 + nitric acid, O[N+](=O)[O-] = C[Si](C)(CO)n1nnnc1[N+](=O)[O-] + water, O        -19.3
C[Si](C)(CO)n1cnnn1 + chlorine, ClCl = C[Si](CO)(CCl)n1cnnn1 + hydrogen chloride, Cl                 -24.3
C[Si](C)(CO)n1cnnn1 = C[Si](C)(C=O)n1cnnn1 + hydrogen, [H][H]                                        25.6
C[Si](C)(CO)n1cnnn1 + chlorine, ClCl = C[Si](C)(CO)n1nnnc1Cl + hydrogen chloride, Cl                 -25.5
C[Si](C)(CO)n1cnnn1 + chlorine, ClCl = C[Si](C)(C(O)Cl)n1cnnn1 + hydrogen chloride, Cl               -33.3
C=CCCc1cccc(S)c1 + chlorine, ClCl = C=CCCc1cc(S)ccc1Cl + hydrogen chloride, Cl                       -29.7
C=CCCc1cccc(S)c1 + hydrogen chloride, Cl = Sc1cccc(CCCCCl)c1                                         -15.2
C=CCCc1cccc(S)c1 + nitric acid, O[N+](=O)[O-] = C=CCCc1cccc(S)c1[N+](=O)[O-] + water, O              -26.7
C=CCCc1cccc(S)c1 + chlorine, ClCl = C=CCC(Cl)c1cccc(S)c1 + hydrogen chloride, Cl                     -29.9
C=CCCc1cccc(S)c1 + chlorine, ClCl = C=CC(Cl)Cc1cccc(S)c1 + hydrogen chloride, Cl                     -30.7
C=CCCc1cccc(S)c1 + methane, C = 1-butene, C=CCC + Cc1cccc(S)c1                                       2.9
C=CCCc1cccc(S)c1 + nitric acid, O[N+](=O)[O-] = C=CCCc1ccc([N+](=O)[O-])c(S)c1 + water, O            -28.0
C=CCCc1cccc(S)c1 + water, O = CC(O)CCc1cccc(S)c1                                                     -13.4
Cc1ccc(C2(C)OCCO2)cc1 + chlorine, ClCl = Cc1ccc(C2(CCl)OCCO2)cc1 + hydrogen chloride, Cl             -26.5
Cc1ccc(C2(C)OCCO2)cc1 + chlorine, ClCl = Cc1ccc(C2(C)OCC(Cl)O2)cc1 + hydrogen chloride, Cl           -32.9
Cc1ccc(C2(C)OCCO2)cc1 + nitric acid, O[N+](=O)[O-] = Cc1ccc(C2(C)OCCO2)c([N+](=O)[O-])c1 + water, O  -26.6
Cc1ccc(C2(C)OCCO2)cc1 + chlorine, ClCl = Cc1ccc(C2(C)OCCO2)c(Cl)c1 + hydrogen chloride, Cl           -26.3
Cc1ccc(C2(C)OCCO2)cc1 + chlorine, ClCl = Cc1ccc(C2(C)OCCO2)cc1Cl + hydrogen chloride, Cl             -30.5
Cc1ccc(C2(C)OCCO2)cc1 + nitric acid, O[N+](=O)[O-] = Cc1ccc(C2(C)OCCO2)cc1[N+](=O)[O-] + water, O    -29.0
CN(C)CC(=O)NCS(C)(=O)=O + methane, C = CCN(C)C + CS(=O)(=O)CNC=O                                     12.4
CN(C)CC(=O)NCS(C)(=O)=O + chlorine, ClCl = CN(C)CC(=O)NC(Cl)S(C)(=O)=O + hydrogen chloride, Cl       -23.7
CN(C)CC(=O)NCS(C)(=O)=O + chlorine, ClCl = CN(C)C(Cl)C(=O)NCS(C)(=O)=O + hydrogen chloride, Cl       -29.5
CN(C)CC(=O)NCS(C)(=O)=O + water, O = CN(C)CC(=O)O + CS(=O)(=O)CN                                     8.8
CN(C)CC(=O)NCS(C)(=O)=O + methane, C = CC(=O)NCS(C)(=O)=O + trimethylamine, CN(C)C                   6.3